Conformers of CC(=O)O[C@H](Cl)CC(C)(C)C, calculated (isolated molecules, atoms numbered as in the SMILES, hydrogens last, ±0.1 kcal/mol)

| conformer | shape | relative energy (kcal/mol) |
| --- | --- | --- |
| 1 | C1-C2-O4-C5 177°; C2-O4-C5-Cl6 -87°; O4-C5-C7-C8 -73°; C5-C7-C8-C9 -174° | 0.00 |
| 2 | C1-C2-O4-C5 179°; C2-O4-C5-Cl6 -150°; O4-C5-C7-C8 -159°; C5-C7-C8-C9 -180° | 2.02 |
| 3 | C1-C2-O4-C5 -180°; C2-O4-C5-Cl6 67°; O4-C5-C7-C8 -59°; C5-C7-C8-C9 -169° | 3.01 |
| 4 | C1-C2-O4-C5 -178°; C2-O4-C5-Cl6 70°; O4-C5-C7-C8 -140°; C5-C7-C8-C9 -176° | 3.78 |
| 5 | C1-C2-O4-C5 180°; C2-O4-C5-Cl6 -132°; O4-C5-C7-C8 42°; C5-C7-C8-C9 168° | 3.79 |